Calculated forces (eV/Å, ±0.009) and positions (Å), distorted molecules. Atoms in the order of the SMILES, hydrogens last

CCCCOOC

Energy above the relaxed shape: 1.206 eV

19
forces, positions
C -3.105 -0.927 -0.965 1.368 1.281 1.759
C 0.294 -0.495 -0.631 1.144 0.779 0.335
C 2.723 3.590 -1.575 0.786 -0.758 0.258
C -0.554 -2.230 -3.355 0.520 -1.169 -1.115
O 2.101 0.676 0.225 -0.660 -0.630 -1.801
O -1.840 1.370 1.365 -1.760 -1.154 -1.108
C -3.757 -4.529 -3.762 -2.543 0.048 -0.700
H 1.912 -0.669 1.446 2.058 0.617 2.143
H 0.994 0.316 -0.503 0.411 1.134 2.344
H 0.629 0.936 0.455 1.608 2.308 1.714
H -0.869 -0.253 0.444 2.052 1.008 -0.288
H -0.001 0.128 -0.471 0.296 1.321 -0.068
H 0.843 -0.820 0.490 1.600 -1.308 0.643
H -3.491 -0.969 2.574 -0.012 -0.831 0.841
H 0.576 1.151 0.572 0.337 -2.288 -1.243
H -0.806 -0.048 0.615 1.366 -0.918 -1.812
H 0.401 -0.217 0.613 -2.825 0.586 -1.632
H 1.967 0.971 -0.248 -3.544 -0.427 -0.329
H 1.983 2.017 2.709 -2.086 0.653 -0.054

C=NCc1cccs1

Energy above the relaxed shape: 0.349 eV

15
forces, positions
C -0.013 -0.027 0.003 0.239 -1.209 -2.736
N 0.014 -0.009 -0.015 -0.081 -0.141 -2.135
C 0.083 0.267 -0.087 -0.921 -0.283 -0.954
C 0.344 0.393 0.501 -0.256 0.307 0.249
C 0.067 -0.079 0.379 -0.160 -0.241 1.497
C -0.166 -0.715 0.673 0.501 0.610 2.426
C 0.941 -0.310 3.847 0.895 1.785 1.857
S -1.301 0.538 -5.491 0.507 1.856 0.332
H 0.011 0.017 -0.006 -0.088 -2.200 -2.404
H -0.006 0.007 0.008 0.865 -1.151 -3.619
H 0.024 0.022 0.041 -1.167 -1.330 -0.739
H -0.005 -0.008 -0.011 -1.852 0.248 -1.161
H 0.014 -0.010 0.053 -0.552 -1.218 1.739
H -0.019 -0.042 -0.011 0.679 0.358 3.460
H 0.012 -0.045 0.113 1.426 2.601 2.318

CC(=O)N[C@@H](C=O)/C=C\c1ccc([N+](=O)[O-])cc1

Energy above the relaxed shape: 0.483 eV

30
forces, positions
C 1.491 -0.804 0.452 -2.178 2.817 2.928
C -1.941 -1.047 -0.357 -1.383 1.908 1.988
O 1.107 1.655 0.833 -1.911 0.891 1.481
N -1.014 -1.458 -0.357 -0.103 2.256 1.752
C 1.234 0.196 -0.142 0.676 1.482 0.849
C -0.154 2.139 1.235 1.838 2.348 0.384
O -0.325 -1.936 -0.702 2.035 3.490 0.815
C 0.084 -0.960 -0.307 1.266 0.252 1.478
C 1.595 0.759 2.912 1.308 -0.992 0.925
C 0.582 -1.370 -1.606 0.753 -1.430 -0.310
C -0.938 1.292 1.493 1.555 -2.238 -1.198
C 0.790 -1.001 -1.105 1.011 -2.690 -2.366
C 0.145 0.814 1.140 -0.309 -2.414 -2.671
N 0.412 -1.101 -1.856 -0.864 -2.893 -3.899
O -0.362 0.349 0.467 -2.003 -2.604 -4.220
O -0.250 0.467 0.744 -0.135 -3.594 -4.624
C -2.237 -0.438 -1.804 -1.079 -1.650 -1.801
C -1.042 0.882 1.012 -0.567 -1.176 -0.623
H -0.936 -0.028 -0.535 -3.189 2.902 2.635
H 0.031 0.178 -0.273 -2.165 2.345 3.922
H 0.095 0.280 0.056 -1.726 3.795 3.009
H 0.502 1.397 0.442 0.255 3.130 2.003
H -0.569 -0.099 -0.313 0.152 1.214 -0.052
H 0.413 -0.303 -0.449 2.499 1.906 -0.343
H -0.143 -0.200 -0.206 1.759 0.439 2.433
H -0.640 0.779 -0.858 1.879 -1.748 1.539
H 0.127 -0.125 -0.183 2.569 -2.442 -0.897
H -0.283 0.306 0.418 1.595 -3.289 -3.076
H 1.329 -0.034 0.672 -2.148 -1.492 -2.129
H 0.899 -0.591 -0.823 -1.233 -0.614 0.091

C=C[C@@H](C#CC)C[C@@H](C=C)[S@](C)=O

Energy above the relaxed shape: 6.011 eV

29
forces, positions
C 1.089 0.972 3.829 2.438 -0.746 0.949
C -4.338 -0.584 7.346 1.986 0.094 0.024
C -1.592 5.165 -5.254 0.724 0.809 0.459
C -2.604 -16.847 4.651 0.958 2.421 0.029
C 3.950 15.210 -3.497 1.100 3.483 -0.238
C -6.626 -1.823 -0.062 1.589 4.926 -0.515
C 6.975 -2.403 -2.072 -0.621 0.421 -0.476
C -2.203 -2.264 -1.180 -0.856 -0.979 -0.114
C -4.595 6.306 -4.405 -1.439 -1.231 1.232
C 0.683 -1.422 1.495 -1.080 -2.055 2.109
S -2.360 5.647 0.665 -2.057 -1.593 -1.558
C 3.081 -6.178 3.469 -2.074 -3.182 -1.242
O 0.852 -0.573 0.142 -1.465 -1.282 -2.878
H 0.210 -1.030 0.057 3.435 -1.104 0.786
H 0.569 -0.422 -3.766 2.126 -0.661 2.168
H 1.731 0.395 -5.398 2.336 0.027 -0.874
H 0.856 -0.567 0.627 0.327 0.847 1.457
H 2.618 -0.271 0.899 0.514 5.373 -0.876
H 1.709 0.034 -1.405 2.175 5.002 -1.357
H 0.584 0.441 0.664 1.874 5.420 0.372
H -0.293 0.392 2.335 -0.313 0.381 -1.626
H -3.100 2.479 0.916 -1.361 1.085 -0.437
H 1.244 0.300 0.397 -0.128 -1.716 -0.410
H 2.828 -2.611 0.273 -2.430 -0.400 1.340
H -1.400 -0.281 2.734 -1.539 -2.084 3.008
H 2.127 -1.657 -0.396 -0.284 -2.671 1.954
H 0.733 1.268 -2.096 -2.413 -3.482 -0.139
H -2.563 0.458 -0.100 -0.930 -3.590 -1.310
H -0.166 -0.133 -0.869 -2.737 -3.763 -1.843

COC(=O)[C@@H]1C=C(NC(C)=O)C1

Energy above the relaxed shape: 0.465 eV

23
forces, positions
C 1.809 -1.212 -1.650 4.254 0.608 0.953
O -1.742 1.521 -0.432 3.059 -0.025 1.321
C -1.075 -4.336 1.702 1.966 0.811 1.031
O 0.773 2.248 -0.951 1.994 1.880 0.562
C 1.929 -0.525 1.119 0.669 0.029 1.382
C -0.029 0.455 0.242 0.143 -0.847 0.254
C -0.772 -0.689 -1.297 -0.962 -0.093 0.177
N -0.743 1.821 1.425 -2.090 -0.124 -0.655
C 1.472 -0.854 -0.707 -2.311 -1.056 -1.611
C -1.781 1.197 0.363 -3.572 -0.908 -2.364
O -0.809 0.715 0.497 -1.485 -1.931 -1.883
C -0.242 0.924 -0.055 -0.617 0.842 1.272
H -0.749 0.871 -0.248 5.067 -0.132 1.191
H 0.000 -0.195 1.393 4.272 0.822 -0.164
H 0.088 0.586 0.324 4.407 1.518 1.491
H -0.191 0.591 -1.004 0.833 -0.504 2.366
H 0.146 -0.213 -0.087 0.508 -1.698 -0.276
H 1.184 -1.387 -0.345 -2.806 0.628 -0.494
H 0.104 0.077 -0.062 -4.284 -1.671 -2.037
H 0.211 -0.209 -0.663 -3.395 -1.043 -3.407
H 0.641 -1.163 -0.012 -4.073 0.102 -2.236
H 0.050 -0.214 0.066 -0.481 1.889 0.981
H -0.276 -0.011 0.380 -1.246 0.784 2.143

C[C@@H]1C(=O)NC(=O)[C@H]1Cc1ccccc1

Energy above the relaxed shape: 6.713 eV

28
forces, positions
C 8.180 7.028 -13.405 0.775 -2.870 0.867
C -6.321 -2.730 9.785 0.680 -1.339 0.751
C 0.768 -2.281 -2.639 1.162 -0.714 2.134
O 0.124 0.886 1.077 2.226 -1.076 2.571
N 1.046 3.820 4.202 0.183 0.040 2.667
C 5.029 -4.081 0.788 -1.009 0.176 1.941
O -4.679 3.568 1.412 -1.958 0.686 2.326
C -1.022 -3.775 -1.163 -0.885 -0.856 0.919
C 10.759 -8.352 -3.623 -1.672 -0.382 -0.298
C 5.579 5.181 -4.852 -0.907 0.584 -0.950
C 0.910 -3.054 -1.420 -0.942 1.977 -0.611
C 1.171 -0.982 -2.214 -0.132 2.954 -1.191
C -0.928 -1.944 0.204 0.722 2.706 -2.285
C -2.838 3.168 5.153 0.833 1.315 -2.771
C -3.469 -1.144 1.447 0.228 0.298 -2.076
H -2.221 0.845 1.087 1.941 -3.154 0.664
H -1.015 -0.633 0.704 0.519 -3.182 -0.160
H -4.270 -6.231 9.545 0.525 -3.382 1.548
H 3.609 3.556 -6.417 0.994 -0.787 0.065
H -0.712 -2.059 -2.974 0.383 0.650 3.599
H 0.933 2.259 -0.618 -1.432 -1.838 1.346
H -0.635 2.085 1.713 -1.620 -1.351 -1.054
H -10.951 2.669 2.217 -2.533 -0.179 -0.155
H -1.278 0.921 1.473 -1.637 2.203 0.118
H -0.328 1.563 0.775 -0.190 3.946 -0.889
H -0.372 -0.494 0.576 1.265 3.503 -2.821
H 3.129 -1.208 -3.679 1.522 1.189 -3.452
H -0.195 1.419 0.848 0.339 -0.765 -2.478